Cube of single atoms of Al and O, Al12O7, calculated

Start (Å):
Al -0.05 -0.15 0.02
O 1.98 -0.02 -0.00
Al 3.97 0.04 0.02
O 4.21 1.79 -0.05
Al 4.19 3.67 0.10
O 2.66 4.22 0.09
Al 0.67 4.19 -0.02
Al 0.00 2.94 0.13
O -0.02 -0.08 3.16
Al 2.82 0.03 4.15
Al 4.20 0.74 4.23
O 4.17 2.63 4.20
Al 3.77 4.14 4.25
O 1.82 4.15 4.09
Al 0.15 4.00 4.23
O 0.05 2.07 4.23
Al 4.16 -0.04 2.08
Al 4.20 4.33 2.09
Al -0.04 4.24 2.05

Relaxed: Al12O7
Energy released: 1067 kcal/mol, ±2%

---

Pair of linked rings of single atoms of Cl and O, Cl12O12

Start (Å):
Cl 4.53 -0.06 0.01
Cl 3.79 2.24 -0.06
Cl 2.10 3.65 -0.03
Cl -0.02 4.30 -0.02
Cl -2.28 3.97 -0.06
Cl -3.78 2.17 -0.09
Cl -4.22 -0.00 0.08
Cl -3.76 -2.05 -0.03
Cl -2.22 -3.88 0.02
Cl 0.06 -4.33 0.04
Cl 2.15 -3.71 -0.08
Cl 3.83 -2.04 -0.00
O 9.02 0.00 0.01
O 8.30 0.01 2.16
O 6.63 -0.13 3.63
O 4.58 -0.05 4.37
O 2.29 0.06 3.95
O 0.80 0.10 2.11
O 0.30 -0.02 -0.01
O 0.74 0.05 -2.11
O 2.25 -0.03 -3.92
O 4.56 0.02 -4.34
O 6.69 0.10 -3.78
O 8.22 0.08 -2.16

Relaxed: 6 Cl2, 5 O2 (oxygen) and 2 O
Energy released: 750 kcal/mol, ±2%

Relaxed positions (Å):
Cl 5.24 -0.74 -0.23
Cl 3.75 2.10 -0.31
Cl 3.05 3.96 -0.50
Cl -0.12 4.47 -0.45
Cl -1.96 5.25 -0.45
Cl -3.14 2.30 0.03
Cl -3.78 0.45 0.38
Cl -2.71 -2.60 -0.10
Cl -2.94 -4.58 0.04
Cl 0.30 -4.89 -0.06
Cl 2.28 -5.03 -0.18
Cl 3.93 -2.25 -0.17
O 8.74 -0.03 1.07
O 8.31 -0.99 1.66
O 5.59 -0.71 3.28
O 4.41 -0.97 3.21
O 1.19 -1.15 1.87
O 1.77 -0.12 1.62
O -0.39 -0.10 -0.81
O 0.05 1.03 -0.86
O 2.76 -0.11 -2.55
O 5.93 1.36 -3.01
O 5.30 2.26 -3.50
O 7.03 1.54 -0.28

Heated to 2200 K, 1.5 ps at each temperature: O3, 6 Cl2 (chlorine), 4 O2 and O

---

Spider of single atoms of F and Li, Li19F19

Start (Å):
Li (0.93, 1.33, -0.01); Li (-0.26, 1.66, 0.06); F (-1.35, 0.59, 0.01); Li (-1.39, -0.66, -0.08); F (-0.45, -1.62, 0.07); F (1.01, -1.38, -0.00); F (3.02, 1.12, 0.82); F (4.20, 1.84, 1.31); Li (5.23, 2.18, 0.13); Li (6.09, 2.82, -1.09); Li (1.20, 2.99, 0.80); Li (1.75, 4.34, 1.33); F (2.22, 5.26, 0.14); Li (2.67, 6.23, -1.05); Li (-1.22, 2.96, 0.73); Li (-1.67, 4.19, 1.21); Li (-2.19, 5.24, -0.04); Li (-2.57, 6.19, -1.11); F (-2.97, 1.16, 0.82); F (-4.20, 1.77, 1.39); Li (-5.25, 2.17, 0.21); Li (-6.34, 2.55, -1.08); F (-3.00, -1.28, 0.76); F (-4.30, -1.74, 1.38); F (-5.34, -2.25, -0.02); F (-6.30, -2.54, -1.10); F (-1.20, -3.01, 0.79); Li (-1.68, -4.26, 1.22); F (-2.15, -5.26, 0.09); F (-2.45, -6.25, -1.27); F (1.28, -3.08, 0.90); F (1.76, -4.30, 1.36); F (2.16, -5.22, 0.05); Li (2.65, -6.21, -1.20); Li (3.06, -1.21, 0.72); F (4.27, -1.69, 1.32); Li (5.24, -2.10, 0.08); Li (6.17, -2.54, -1.21)

Relaxed: Li19F19
Energy released: 2472 kcal/mol, ±2%

Relaxed positions (Å):
Li (0.84, -1.88, -2.19); Li (0.89, 0.61, -1.76); F (-0.36, -0.44, -2.49); Li (-1.51, -1.44, -1.59); F (2.05, -0.72, -1.34); F (-0.05, -0.46, 1.28); F (1.04, 1.48, -0.20); F (-0.13, 2.93, 1.78); Li (1.63, -0.32, 0.45); Li (3.86, -0.69, -1.38); Li (-0.43, 1.23, 0.84); Li (1.44, 2.97, 0.77); F (2.96, 3.61, 0.29); Li (3.90, 2.62, -0.70); Li (-3.21, 0.43, -0.16); Li (-1.36, 3.17, 2.92); Li (-2.35, 3.31, 0.51); Li (-4.15, 5.21, -1.71); F (-4.70, 1.48, 0.30); F (-2.98, 3.16, 2.31); Li (-4.29, 2.14, 1.85); Li (-4.82, 2.80, -0.87); F (-2.61, -1.20, -0.24); F (-0.49, -3.01, 2.04); F (-1.99, 1.67, 0.08); F (-3.60, 4.10, -0.51); F (-0.35, -2.60, -0.86); Li (-1.19, -2.03, 0.76); F (2.50, -4.17, -0.03); F (1.67, -3.44, -2.44); F (0.34, -2.47, 4.27); F (1.09, -2.02, 5.39); F (4.26, -2.32, -0.92); Li (0.91, -3.91, -0.78); Li (0.80, -1.87, 2.21); F (2.44, -1.53, 1.54); Li (3.35, -2.75, 0.63); Li (3.23, -3.62, -1.61)

---

Spiral of single atoms of N, N28

Start (Å):
N -1.46 -0.00 0.06
N -1.14 -1.36 0.12
N 0.12 -2.16 0.06
N 1.60 -1.88 -0.03
N 2.53 -0.76 -0.07
N 2.82 0.51 0.05
N 2.28 1.87 0.03
N 1.36 2.97 0.03
N -0.06 3.34 0.06
N -1.38 3.35 0.01
N -2.65 2.63 0.04
N -3.57 1.58 -0.04
N -4.12 0.36 0.00
N -4.09 -1.16 -0.04
N -3.58 -2.44 -0.01
N -2.82 -3.55 0.01
N -1.58 -4.29 0.03
N -0.23 -4.77 0.09
N 1.29 -4.85 0.08
N 2.61 -4.39 0.07
N 3.78 -3.49 -0.06
N 4.73 -2.46 -0.03
N 5.30 -1.08 0.05
N 5.51 0.20 0.01
N 5.42 1.59 0.03
N 4.96 3.04 0.08
N 4.04 4.16 -0.05
N 3.15 5.13 0.08

Relaxed: N6, 4 N3 and 5 N2 (nitrogen)
Energy released: 52.1 eV, ±2%

Heated to 2200 K, 1.5 ps at each temperature: 2 N3 and 11 N2

---

Spring of single atoms of C and N, C15N10

Start (Å):
C (2.18, 0.03, 0.06); N (1.67, 1.19, 0.30); C (0.60, 2.03, 0.49); N (-0.66, 1.96, 0.89); C (-1.71, 1.14, 1.14); C (-2.07, -0.11, 1.41); C (-1.51, -1.33, 1.68); N (-0.36, -2.04, 1.95); C (0.98, -1.81, 2.22); N (1.74, -0.86, 2.32); C (1.97, 0.31, 2.72); N (1.36, 1.46, 3.02); C (0.18, 1.96, 3.31); C (-1.04, 1.77, 3.51); N (-1.87, 0.73, 3.84); N (-1.93, -0.57, 4.11); C (-1.26, -1.54, 4.52); C (-0.05, -2.10, 4.80); C (1.14, -1.72, 4.95); C (1.90, -0.60, 5.30); N (1.90, 0.70, 5.51); N (1.05, 1.62, 5.87); C (-0.13, 2.09, 6.07); N (-1.33, 1.50, 6.31); C (-1.97, 0.31, 6.58)

Relaxed: C13N8 and C2N2
Energy released: 1968 kJ/mol, ±2%

---

Spring of single atoms of H and O, H12O13

Start (Å):
H (1.63, 0.02, 0.03); H (1.21, 0.94, 0.19); O (0.36, 1.48, 0.42); O (-0.68, 1.54, 0.61); O (-1.30, 0.81, 0.74); O (-1.58, -0.15, 1.08); H (-1.17, -0.99, 1.09); H (-0.32, -1.51, 1.50); H (0.77, -1.39, 1.69); H (1.43, -0.71, 1.91); O (1.47, 0.16, 2.08); O (1.13, 1.26, 2.30); O (0.19, 1.52, 2.49); O (-0.86, 1.30, 2.72); H (-1.48, 0.53, 2.92); H (-1.59, -0.45, 3.14); H (-0.97, -1.12, 3.41); H (0.03, -1.52, 3.66); H (0.85, -1.31, 3.76); O (1.47, -0.40, 3.95); O (1.42, 0.53, 4.21); O (0.78, 1.26, 4.47); O (-0.21, 1.47, 4.52); O (-0.99, 1.17, 4.68); H (-1.54, 0.26, 5.04)

Relaxed: 3 HO2, 4 H2, 3 O2 (oxygen) and HO
Energy released: 2317 kcal/mol, ±2%

Relaxed positions (Å):
H 2.84 0.07 -0.06
H 2.38 0.00 -0.64
O 0.06 1.62 -0.40
O -0.24 2.79 -0.37
O -2.72 0.58 -0.02
O -2.91 -0.15 1.07
H -2.74 0.47 1.81
H -0.07 -1.79 -0.44
H -0.61 -1.28 -0.42
H 1.07 -0.23 1.01
O 0.77 -0.21 1.94
O 1.67 0.55 2.55
O -1.20 2.41 2.61
O -1.95 1.47 3.20
H -1.33 1.07 3.87
H -2.69 -1.56 3.57
H -2.63 -1.28 4.26
H 0.41 -2.07 4.62
H 0.52 -2.40 3.96
O 3.07 -1.00 5.03
O 3.85 -0.08 5.02
O 1.44 2.27 5.92
O 0.30 2.16 5.50
O 0.01 0.63 4.83
H 0.73 0.66 4.17

Heated to 2200 K, 1.5 ps at each temperature: H2O3, 2 HO2, 4 H2 and 3 O2